## Vibrations of FC(F)(F)[C@H]1CC[C@H](c2ccncc2)CC1, C12H14F3N (computed, gas phase, harmonic)

Harmonic vibrations (cm^-1): 31, 43, 65, 83, 144, 170, 203, 229, 259, 288, 328, 384, 397, 398, 455, 462, 476, 559, 563, 580, 628, 677, 706, 761, 792, 805, 830, 855, 884, 897, 918, 927, 978, 992, 1004, 1008, 1021, 1053, 1081, 1091, 1098, 1117, 1123, 1160, 1172, 1214, 1227, 1243, 1252, 1259, 1281, 1294, 1306, 1327, 1339, 1342, 1368, 1376, 1379, 1387, 1410, 1432, 1448, 1488, 1497, 1499, 1512, 1532, 1608, 1648, 3011, 3025, 3031, 3036, 3040, 3049, 3083, 3086, 3101, 3103, 3168, 3169, 3187, 3189
Zero-point energy: 153.9 kcal/mol
Entropy at 298.15 K (vibrations below 60 cm^-1 counted as 60): 487.1 J/(mol K)
Rotational constants (GHz): 1.765, 0.204, 0.203